Computed positions (Å) and forces (kcal/mol/Å, ±0.2), a distorted molecule. Atoms in the order of the SMILES, hydrogens last

CO/C(CC(N)=O)=N\CN

Energy above the relaxed shape: 44.5 kcal/mol

{"atoms": ["C", "O", "C", "C", "C", "N", "O", "N", "C", "N", "H", "H", "H", "H", "H", "H", "H", "H", "H", "H", "H"],
 "positions": [[1.612, 1.165, 1.557], [1.287, 0.138, 0.696], [0.352, 0.275, -0.255], [-0.41, 1.518, -0.253], [-1.677, 1.304, 0.679], [-2.421, 0.358, 0.304], [-1.713, 2.134, 1.687], [0.071, -0.664, -1.113], [0.952, -1.924, -1.028], [0.5, -2.866, -1.869], [2.387, 0.796, 2.302], [0.606, 1.455, 2.084], [2.033, 2.062, 1.028], [0.115, 2.476, -0.02], [-0.851, 1.61, -1.294], [-2.243, -0.381, -0.285], [-3.196, 0.074, 1.049], [0.822, -2.295, 0.048], [1.917, -1.688, -1.178], [-0.495, -3.097, -1.757], [0.515, -2.584, -2.843]],
 "forces": [[-23.6, 44.7, 50.5], [20.1, -48.2, -24.0], [8.3, -28.5, -29.2], [-59.3, 26.4, -33.3], [130.6, 159.4, 69.2], [-158.1, -56.0, 96.3], [-28.1, -80.8, -71.5], [36.6, 15.3, 30.7], [-95.5, 46.1, 104.0], [-45.5, -74.0, -71.9], [-27.0, 7.2, -24.0], [51.0, -1.1, -11.0], [-8.4, -18.3, 10.0], [-11.3, -25.9, 2.9], [15.5, 0.1, 25.4], [30.4, -28.1, -43.4], [47.5, 23.8, -50.1], [11.1, 9.5, -29.9], [77.6, 22.0, -13.3], [17.1, 3.2, 11.1], [11.1, 3.3, 1.4]]}